Geometry of CC(C)(C)[C@H]1CC[C@@H]2CC[C@H]2O1, C11H20O (calculated, gas phase, Å, at the energy minimum):

Rotational constants (GHz): 1.875, 0.602, 0.522

32
C11H20O
C 2.5718 1.1101 -0.6628
C 1.9185 -0.2155 -0.2692
C 2.4715 -1.3169 -1.1723
C 2.2580 -0.5258 1.1874
C 0.4017 -0.0808 -0.4742
C -0.3938 -1.3851 -0.2595
C -1.9248 -1.2290 -0.3781
C -2.2420 -0.0801 0.5447
C -3.4383 0.8942 0.6676
C -2.3764 2.0042 0.9718
C -1.4230 1.1282 0.1568
O -0.0457 0.9948 0.3679
H 3.6531 1.0473 -0.5339
H 2.1947 1.9266 -0.0516
H 2.3696 1.3436 -1.7100
H 2.1698 -1.1661 -2.2108
H 3.5614 -1.3045 -1.1371
H 2.1423 -2.3069 -0.8591
H 1.8594 -1.4910 1.4996
H 1.8602 0.2419 1.8485
H 3.3412 -0.5613 1.3114
H 0.2394 0.2337 -1.5179
H -0.1656 -1.7779 0.7336
H -0.0389 -2.1149 -0.9867
H -2.2028 -0.9764 -1.4049
H -2.4183 -2.1669 -0.1208
H -1.9466 -0.3464 1.5643
H -4.1845 0.6890 1.4295
H -3.9287 1.0722 -0.2886
H -2.5656 3.0195 0.6339
H -2.1140 1.9993 2.0284
H -1.6035 1.3410 -0.9083